Conformers (computed, gas phase, atoms numbered as in the SMILES, hydrogens last, ±0.4 kJ/mol)

**C[P@](CC(C)(C)C)c1ccccc1Cn1nnnc1N**

conformer	shape	ΔE (kJ/mol)
1	C1-P2-C3-C4 173°; P2-C3-C4-C5 -64°; C1-P2-C8-C9 56°; C12-C13-C14-N15 102°; C13-C14-N15-N16 -62°	0.00
2	C1-P2-C3-C4 99°; P2-C3-C4-C5 66°; C1-P2-C8-C9 -3°; C12-C13-C14-N15 -37°; C13-C14-N15-N16 112°	10.51
3	C1-P2-C3-C4 169°; P2-C3-C4-C5 59°; C1-P2-C8-C9 83°; C12-C13-C14-N15 67°; C13-C14-N15-N16 -99°	10.92
4	C1-P2-C3-C4 100°; P2-C3-C4-C5 -176°; C1-P2-C8-C9 57°; C12-C13-C14-N15 50°; C13-C14-N15-N16 -113°	15.08
5	C1-P2-C3-C4 102°; P2-C3-C4-C5 -175°; C1-P2-C8-C9 66°; C12-C13-C14-N15 47°; C13-C14-N15-N16 -113°	15.25

**C[P@](CC(C)(C)C)c1cnc(Cc2cn[nH]c2)s1**

conformer	shape	ΔE (kJ/mol)
1	C1-P2-C3-C4 170°; P2-C3-C4-C5 -63°; C1-P2-C8-C9 -127°; N10-C11-C12-C13 -87°; C11-C12-C13-C14 -133°	0.00
2	C1-P2-C3-C4 172°; P2-C3-C4-C5 178°; C1-P2-C8-C9 -127°; N10-C11-C12-C13 -92°; C11-C12-C13-C14 -143°	0.13
3	C1-P2-C3-C4 171°; P2-C3-C4-C5 58°; C1-P2-C8-C9 -126°; N10-C11-C12-C13 -108°; C11-C12-C13-C14 57°	1.39
4	C1-P2-C3-C4 171°; P2-C3-C4-C5 59°; C1-P2-C8-C9 -126°; N10-C11-C12-C13 -106°; C11-C12-C13-C14 56°	1.41
5	C1-P2-C3-C4 171°; P2-C3-C4-C5 59°; C1-P2-C8-C9 -124°; N10-C11-C12-C13 109°; C11-C12-C13-C14 -65°	2.34

**C[P@](CC(C)(C)C)c1cnnc(S)c1C(F)F**

conformer	shape	ΔE (kJ/mol)
1	C1-P2-C3-C4 170°; P2-C3-C4-C5 57°; C1-P2-C8-C9 50°; N11-C12-S13-H33 1°; C12-C14-C15-F16 61°	0.00
2	C1-P2-C3-C4 172°; P2-C3-C4-C5 -63°; C1-P2-C8-C9 52°; N11-C12-S13-H33 4°; C12-C14-C15-F16 65°	0.04
3	C1-P2-C3-C4 95°; P2-C3-C4-C5 67°; C1-P2-C8-C9 15°; N11-C12-S13-H33 2°; C12-C14-C15-F16 -108°	4.04
4	C1-P2-C3-C4 175°; P2-C3-C4-C5 -177°; C1-P2-C8-C9 54°; N11-C12-S13-H33 0°; C12-C14-C15-F16 -121°	4.72
5	C1-P2-C3-C4 100°; P2-C3-C4-C5 66°; C1-P2-C8-C9 80°; N11-C12-S13-H33 -1°; C12-C14-C15-F16 -130°	6.08